Distorted molecules: computed positions (Å) and forces (eV/Å, ±0.009); atoms in the order of the SMILES, hydrogens last

**C#CC[C@@H]1CC[C@@H]1CCO**

Energy above the relaxed shape: 3.691 eV

24
positions, forces
C -2.083 -2.259 -1.748 4.360 0.019 2.834
C -0.992 -2.224 -1.049 -11.535 -0.728 -7.113
C -0.008 -2.109 -0.192 7.727 0.928 0.657
C 0.950 -0.834 -0.694 -1.673 -2.261 3.857
C 2.159 -0.587 0.253 -0.638 2.548 -2.540
C 1.730 0.982 0.015 4.184 -0.039 2.813
C 0.396 0.542 -0.325 -4.142 0.601 -2.972
C -0.593 0.638 0.878 -2.371 -2.084 -3.199
C -1.146 2.084 0.956 7.261 -2.436 7.594
O -1.792 2.633 0.045 -5.805 0.677 -6.932
H -3.021 -2.384 -2.311 1.275 0.167 0.564
H 0.687 -2.972 -0.373 -0.353 0.431 0.595
H -0.221 -2.046 0.830 -0.507 0.188 1.406
H 1.170 -1.086 -1.672 0.478 0.155 -2.107
H 1.957 -0.969 1.189 -0.363 -0.533 2.150
H 3.176 -0.771 -0.029 0.316 -0.489 -0.358
H 1.876 1.585 1.019 -0.161 -0.482 -2.399
H 2.386 1.245 -0.869 -0.906 0.472 1.225
H -0.157 1.105 -1.242 1.306 -1.104 2.038
H -1.631 -0.022 0.656 2.607 1.281 0.242
H -0.180 0.137 1.766 -0.124 0.987 0.114
H -1.698 1.947 1.870 -0.352 0.947 1.130
H -0.197 2.734 1.088 -1.397 -0.766 0.558
H -2.511 1.974 -0.189 0.811 1.521 -0.159

**CCCCCC1CCC1**

Energy above the relaxed shape: 1.337 eV

27
positions, forces
C -0.465 4.296 1.061 -0.345 -0.883 -2.267
C 0.188 2.907 1.151 1.016 -0.046 -1.636
C -0.592 1.769 0.381 4.482 2.991 -2.313
C 0.025 0.442 0.510 3.727 -0.758 -1.090
C -0.698 -0.674 -0.273 1.189 2.876 -0.674
C -0.058 -1.972 -0.163 0.466 -1.365 -0.905
C -0.629 -3.141 -0.997 0.179 -0.450 -0.329
C 0.804 -3.665 -1.240 0.560 0.692 2.190
C 1.301 -2.184 -0.895 0.451 -3.879 4.687
H -1.488 4.343 1.428 0.016 -0.164 0.066
H -0.474 4.617 -0.027 -0.179 -0.377 1.133
H 0.118 5.022 1.547 0.723 0.916 0.881
H 1.288 3.015 0.783 -1.848 -0.395 0.354
H 0.274 2.590 2.155 0.064 -0.213 1.315
H -0.585 2.125 -0.691 -0.328 -0.587 0.833
H -1.519 1.796 0.732 -4.213 -0.051 1.351
H 0.153 0.223 1.554 -0.291 -0.511 0.700
H 1.213 0.523 0.174 -2.857 -0.260 0.447
H -1.674 -0.663 0.115 -1.611 -0.280 0.215
H -0.702 -0.305 -1.324 -0.318 -0.446 0.444
H -0.038 -2.240 0.875 0.430 -0.416 0.638
H -1.004 -2.751 -1.949 -0.311 -0.100 0.214
H -1.330 -3.838 -0.523 -0.024 0.305 -0.235
H 1.120 -4.110 -2.148 -0.068 -0.185 -1.096
H 1.125 -4.379 -0.433 -0.346 0.762 -0.543
H 2.226 -2.175 -0.232 -1.041 0.387 -1.121
H 1.361 -1.641 -1.726 0.478 2.439 -3.257

**O[C@@H]1C[C@@H]1/C=C/c1ccc(Cl)cc1**

Energy above the relaxed shape: 0.253 eV

24
positions, forces
O -1.589 -1.145 3.183 0.307 -0.088 0.299
C -2.036 -2.055 2.211 0.391 0.950 0.363
C -1.064 -3.079 1.770 0.747 0.890 0.647
C -1.451 -1.959 0.819 -2.046 -1.134 -0.806
C -0.546 -0.887 0.517 1.985 1.415 -0.240
C -0.435 -0.268 -0.688 -0.657 -0.768 1.176
C 0.469 0.803 -1.050 0.305 -0.061 -0.210
C 1.523 1.211 -0.237 0.754 0.682 0.576
C 2.382 2.257 -0.588 -0.801 -0.575 -1.673
C 2.190 2.805 -1.888 0.699 0.477 1.501
Cl 3.244 4.092 -2.371 0.046 0.033 -0.130
C 1.164 2.415 -2.714 -0.048 0.449 -0.895
C 0.325 1.406 -2.296 -0.419 -0.199 -0.039
H -1.978 -0.265 3.096 -0.094 -0.492 -0.362
H -3.056 -2.333 2.341 -0.615 -0.223 -0.187
H -0.072 -2.931 2.203 -0.329 -0.395 -0.112
H -1.431 -4.075 1.648 0.077 -0.343 -0.298
H -2.166 -2.244 0.010 0.755 0.320 0.664
H 0.156 -0.571 1.334 -0.788 -0.377 -0.723
H -1.134 -0.560 -1.451 -0.164 -0.134 -0.315
H 1.706 0.723 0.709 -0.128 -0.056 0.068
H 3.214 2.571 0.025 -0.104 0.015 0.020
H 1.008 2.907 -3.688 0.229 -0.347 0.642
H -0.465 1.082 -2.958 -0.102 -0.038 0.036